**Reaction enthalpies from bond strengths, computed (isolated molecules, 298.15 K, bond dissociation enthalpies in kJ/mol, ±3 kJ/mol)**

CS(=O)(=O)CNc1cccc([N+](=O)[O-])c1 + OO -> O=[N+]([O-])c1cccc(O)c1 + CS(=O)(=O)CNO; broken C-N in CS(=O)(=O)CNc1cccc([N+](=O)[O-])c1 428, O-O in OO 210; formed C-O in O=[N+]([O-])c1cccc(O)c1 469, N-O in CS(=O)(=O)CNO 269; ΔH 638 - 738 = -100 kJ/mol